# Geometry and vibrations (computed, gas phase, Å, at the energy minimum)

## C[P@](CS(N)(=O)=O)c1ccncc1NO, C7H12N3O3PS

Vibrational wavenumbers, cm⁻¹: 36, 50, 60, 116, 123, 142, 174, 187, 203, 237, 241, 246, 279, 308, 320, 346, 363, 389, 418, 456, 491, 500, 538, 565, 611, 625, 678, 704, 724, 750, 779, 784, 791, 842, 895, 907, 920, 930, 939, 979, 1047, 1087, 1092, 1110, 1145, 1191, 1212, 1230, 1251, 1263, 1325, 1333, 1393, 1396, 1412, 1443, 1465, 1471, 1490, 1518, 1584, 1589, 1624, 3045, 3061, 3127, 3130, 3160, 3180, 3211, 3215, 3460, 3522, 3642, 3820
Zero-point energy: 537.7 kJ/mol
Entropy at 298.15 K (vibrations below 60 cm^-1 counted as 60): 524.5 J/(mol K)
Rotational constants (GHz): 0.681, 0.377, 0.369

27
C[P@](CS(N)(=O)=O)c1ccncc1NO
C -0.1884 1.4329 -2.5459
P 0.4074 -0.0998 -1.7551
C -1.1524 -1.0551 -1.4590
S -2.4232 -0.4201 -0.3888
N -1.8071 -0.6486 1.1126
O -2.5646 0.9812 -0.6388
O -3.5416 -1.3020 -0.5008
C 0.8250 0.4353 -0.0623
C 0.5856 1.7115 0.4399
C 0.9418 2.0137 1.7494
N 1.5171 1.1342 2.5712
C 1.7705 -0.0856 2.0944
C 1.4507 -0.4817 0.7960
N 1.6447 -1.8036 0.3509
O 2.6345 -2.4768 1.1149
H -0.9867 1.9234 -1.9967
H -0.5496 1.1692 -3.5395
H 0.6618 2.1032 -2.6674
H -1.6458 -1.1852 -2.4242
H -0.8968 -2.0401 -1.0708
H -1.4604 0.2042 1.5306
H -2.4706 -1.1433 1.6910
H 0.1064 2.4643 -0.1686
H 0.7524 2.9986 2.1552
H 2.2507 -0.7828 2.7638
H 1.9772 -1.8080 -0.6096
H 2.1614 -3.2391 1.4577

## C[P@](CS(N)(=O)=O)n1cncn1, C4H9N4O2PS

Vibrational wavenumbers, cm⁻¹: 44, 50, 70, 86, 139, 170, 196, 208, 237, 262, 322, 326, 365, 422, 479, 492, 543, 610, 660, 685, 714, 756, 776, 810, 886, 904, 909, 916, 948, 964, 1005, 1088, 1106, 1136, 1174, 1177, 1209, 1233, 1303, 1323, 1363, 1404, 1412, 1422, 1469, 1476, 1548, 1592, 3044, 3072, 3142, 3146, 3149, 3262, 3268, 3543, 3658
Zero-point energy: 404.8 kJ/mol
Entropy at 298.15 K (vibrations below 60 cm^-1 counted as 60): 473.7 J/(mol K)
Rotational constants (GHz): 1.709, 0.390, 0.374

21
C[P@](CS(N)(=O)=O)n1cncn1
C 0.8671 1.4901 1.3083
P 0.8266 -0.0288 0.3079
C -0.4607 0.4471 -0.9335
S 0.2777 1.1894 -2.3560
N 1.0728 -0.0634 -3.0553
O 1.2545 2.1189 -1.8745
O -0.7635 1.5890 -3.2443
N -0.2133 -1.0043 1.3061
C 0.0059 -2.2698 1.7318
N -0.9994 -2.7088 2.4543
C -1.8497 -1.6433 2.4441
N -1.4310 -0.5913 1.7710
H 1.5156 1.3312 2.1680
H -0.1303 1.7646 1.6458
H 1.2868 2.2796 0.6866
H -1.0063 -0.4349 -1.2633
H -1.1632 1.1780 -0.5329
H 0.7322 -0.2369 -3.9894
H 2.0745 0.0505 -3.0095
H 0.9047 -2.8099 1.4877
H -2.8011 -1.6470 2.9469

## C[P@](CS(N)(=O)=O)n1ncnc1NC(=O)CNO, C6H13N6O4PS

Vibrational wavenumbers, cm⁻¹: 19, 35, 39, 40, 66, 91, 108, 122, 140, 148, 184, 199, 209, 215, 224, 240, 283, 300, 319, 347, 360, 379, 416, 440, 485, 489, 518, 555, 559, 626, 637, 676, 695, 718, 724, 731, 776, 822, 839, 858, 896, 906, 913, 927, 949, 976, 984, 1066, 1082, 1113, 1129, 1138, 1179, 1183, 1200, 1230, 1262, 1297, 1304, 1319, 1337, 1380, 1403, 1407, 1418, 1454, 1462, 1481, 1505, 1514, 1529, 1591, 1609, 1751, 3040, 3070, 3074, 3133, 3135, 3147, 3148, 3265, 3489, 3537, 3565, 3651, 3841
Zero-point energy: 607.8 kJ/mol
Entropy at 298.15 K (vibrations below 60 cm^-1 counted as 60): 601.1 J/(mol K)
Rotational constants (GHz): 0.530, 0.223, 0.212

31
C[P@](CS(N)(=O)=O)n1ncnc1NC(=O)CNO
C -2.0526 0.0677 -2.2373
P -0.4183 -0.0788 -1.4429
C 0.0134 -1.7605 -2.0920
S 1.6637 -2.1882 -1.6292
N 1.7586 -3.7809 -2.0295
O 1.7464 -2.0740 -0.2062
O 2.5675 -1.4880 -2.4849
N -0.9405 -0.6063 0.1398
N -1.6546 -1.7529 0.3674
C -1.6745 -1.8242 1.6807
N -1.0500 -0.8061 2.3338
C -0.6101 -0.0750 1.3348
N 0.1083 1.1049 1.4741
C -0.2635 2.2701 0.8599
O -1.1417 2.3271 0.0197
C 0.5172 3.5091 1.2730
N 0.8134 3.6927 2.6865
O 1.6805 2.6319 3.1254
H -2.6675 -0.8119 -2.0553
H -1.9089 0.2068 -3.3087
H -2.5356 0.9532 -1.8290
H -0.0229 -1.7467 -3.1807
H -0.6653 -2.5134 -1.6948
H 2.5317 -3.9448 -2.6577
H 1.7905 -4.3666 -1.2074
H -2.1654 -2.6335 2.1927
H 0.7719 1.1549 2.2340
H 1.4574 3.5301 0.7228
H -0.0792 4.3625 0.9567
H -0.0317 3.5407 3.2272
H 2.4614 3.1001 3.4273

## C[P@](CSCS)c1cn[nH]c1, C6H11N2PS2

Vibrational wavenumbers, cm⁻¹: 26, 55, 69, 80, 132, 163, 166, 216, 236, 245, 262, 319, 337, 389, 453, 545, 629, 654, 657, 690, 709, 734, 753, 776, 799, 834, 881, 908, 910, 948, 968, 984, 1055, 1144, 1163, 1194, 1201, 1211, 1253, 1283, 1321, 1348, 1402, 1421, 1441, 1468, 1484, 1488, 1567, 2703, 3033, 3043, 3080, 3100, 3122, 3132, 3143, 3259, 3262, 3682
Zero-point energy: 439.8 kJ/mol
Entropy at 298.15 K (vibrations below 60 cm^-1 counted as 60): 479.8 J/(mol K)
Rotational constants (GHz): 0.851, 0.602, 0.440

22
C[P@](CSCS)c1cn[nH]c1
C -1.9665 1.1091 1.6160
P -0.4567 1.6500 0.7293
C -0.9714 1.2808 -1.0128
S -1.5307 -0.3841 -1.4435
C 0.0198 -1.1473 -1.9585
S 0.8503 -0.3886 -3.3760
C 0.6409 0.2660 1.0977
C 0.3678 -1.0803 1.4516
N 1.4755 -1.7920 1.6178
N 2.4692 -0.9167 1.3726
C 2.0222 0.3195 1.0723
H -2.7637 1.8252 1.4194
H -2.2950 0.1179 1.3034
H -1.7684 1.1054 2.6867
H -0.1595 1.5437 -1.6929
H -1.8002 1.9536 -1.2406
H 0.7459 -1.1297 -1.1488
H -0.2271 -2.1836 -2.1749
H -0.1766 -0.5056 -4.2252
H -0.5900 -1.5527 1.5843
H 3.4198 -1.2256 1.4536
H 2.6943 1.1350 0.8684

## C[P@](C[N+](=O)[O-])[C@@]1(Oc2c[nH]c(CN)c2O)CCO[C@@H](N)C1, C12H21N4O5P

Vibrational wavenumbers, cm⁻¹: 37, 39, 50, 63, 73, 86, 107, 124, 139, 141, 147, 155, 181, 194, 207, 217, 234, 260, 273, 300, 311, 318, 320, 338, 360, 364, 396, 430, 445, 463, 476, 485, 513, 533, 555, 573, 592, 611, 651, 685, 708, 720, 728, 759, 766, 774, 789, 824, 834, 856, 872, 892, 904, 919, 926, 946, 960, 985, 992, 1006, 1023, 1072, 1077, 1106, 1115, 1136, 1161, 1180, 1183, 1219, 1223, 1235, 1251, 1264, 1273, 1291, 1297, 1314, 1328, 1333, 1362, 1372, 1381, 1389, 1400, 1421, 1424, 1442, 1447, 1451, 1459, 1465, 1473, 1474, 1512, 1516, 1526, 1578, 1602, 1655, 1671, 1682, 3016, 3021, 3023, 3039, 3044, 3051, 3055, 3094, 3101, 3111, 3113, 3125, 3158, 3172, 3271, 3501, 3503, 3591, 3591, 3669, 3734
Zero-point energy: 923.3 kJ/mol
Entropy at 298.15 K (vibrations below 60 cm^-1 counted as 60): 654.8 J/(mol K)
Rotational constants (GHz): 0.339, 0.224, 0.168

43
C[P@](C[N+](=O)[O-])[C@@]1(Oc2c[nH]c(CN)c2O)CCO[C@@H](N)C1
C -1.4885 3.0194 1.7969
P -2.5192 1.9583 0.7235
C -3.2091 0.7451 1.9504
N -2.2396 -0.0363 2.7657
O -2.0744 -1.2159 2.4647
O -1.6732 0.5345 3.6779
C -1.2209 0.9373 -0.1543
O -0.2951 0.5545 0.8808
C 0.8464 -0.1310 0.5467
C 2.0772 0.4031 0.2393
N 2.9265 -0.6464 0.0292
C 2.2860 -1.8407 0.2536
C 2.9956 -3.1398 0.1060
N 4.3771 -2.9967 0.5794
C 0.9854 -1.5455 0.5828
O 0.0119 -2.4640 0.8411
C -1.9237 -0.2560 -0.8177
C -1.1534 -0.8316 -1.9959
O -0.8620 0.1847 -2.9419
C 0.0608 1.1240 -2.3948
N 0.4409 2.0839 -3.3826
C -0.5747 1.8480 -1.2114
H -2.1424 3.5766 2.4670
H -0.9726 3.7374 1.1600
H -0.7632 2.4536 2.3745
H -3.8302 0.0200 1.4347
H -3.8029 1.3189 2.6586
H 2.3966 1.4261 0.1577
H 3.9204 -0.5938 -0.1007
H 3.0452 -3.4316 -0.9454
H 2.4136 -3.9055 0.6252
H 4.9071 -3.8301 0.3643
H 4.3841 -2.8943 1.5863
H -0.6058 -2.0787 1.4758
H -2.8888 0.0918 -1.1985
H -2.1103 -1.0292 -0.0734
H -1.7598 -1.5723 -2.5128
H -0.2288 -1.3131 -1.6660
H 0.9546 0.5792 -2.0812
H -0.3824 2.5552 -3.7367
H 0.8793 1.6169 -4.1649
H -1.3539 2.4942 -1.6294
H 0.1663 2.4897 -0.7348

## C[P@](C[N+](=O)[O-])[C@@H]1c2ncn(CN)c2CCS[C@]1(S)C(C)(C)CCl, C14H24ClN4O2PS2

Vibrational wavenumbers, cm⁻¹: 25, 30, 48, 54, 60, 82, 86, 99, 110, 120, 127, 150, 165, 168, 192, 197, 212, 217, 222, 234, 242, 245, 265, 276, 282, 296, 313, 317, 325, 339, 354, 365, 394, 409, 417, 424, 448, 469, 511, 553, 575, 614, 647, 666, 681, 700, 712, 728, 731, 733, 755, 777, 785, 814, 822, 844, 858, 867, 885, 892, 900, 914, 925, 934, 946, 956, 958, 982, 991, 1020, 1029, 1059, 1062, 1140, 1150, 1157, 1177, 1192, 1200, 1213, 1232, 1254, 1259, 1266, 1289, 1295, 1312, 1333, 1338, 1341, 1346, 1363, 1388, 1393, 1402, 1403, 1419, 1422, 1443, 1455, 1459, 1460, 1478, 1482, 1489, 1491, 1498, 1501, 1512, 1520, 1537, 1592, 1610, 1676, 2641, 3015, 3041, 3050, 3052, 3056, 3060, 3070, 3083, 3094, 3102, 3116, 3125, 3128, 3130, 3135, 3137, 3140, 3172, 3174, 3175, 3245, 3514, 3597
Zero-point energy: 1011.7 kJ/mol
Entropy at 298.15 K (vibrations below 60 cm^-1 counted as 60): 723.0 J/(mol K)
Rotational constants (GHz): 0.244, 0.162, 0.147

48
C[P@](C[N+](=O)[O-])[C@@H]1c2ncn(CN)c2CCS[C@]1(S)C(C)(C)CCl
C 2.5908 -0.5734 1.8325
P 1.6258 0.9724 1.6785
C 0.5739 0.8629 3.2093
N -0.4610 -0.2069 3.2087
O -1.6057 0.1232 2.9171
O -0.1077 -1.3483 3.4605
C 0.2789 0.7349 0.3939
C -0.2376 -0.6563 0.1786
N 0.5233 -1.8058 0.1672
C -0.3359 -2.7826 0.0125
N -1.6151 -2.3339 -0.0975
C -2.8120 -3.1675 -0.0717
N -3.4593 -3.2742 1.2089
C -1.5653 -0.9626 0.0106
C -2.7632 -0.0908 -0.1468
C -2.4319 1.3460 -0.5746
S -1.1708 1.4793 -1.8623
C 0.3998 1.6238 -0.8916
S 0.3660 3.3853 -0.3616
C 1.5775 1.3432 -1.8997
C 2.9294 1.7195 -1.2934
C 1.3906 2.1662 -3.1793
C 1.5765 -0.1532 -2.2336
Cl 2.7761 -0.5816 -3.4985
H 3.3289 -0.3911 2.6153
H 1.9862 -1.4411 2.0721
H 3.1184 -0.7657 0.9005
H 1.2305 0.6636 4.0525
H 0.0377 1.7975 3.3417
H -0.5186 1.2440 0.9385
H -0.0954 -3.8322 -0.0269
H -2.5070 -4.1568 -0.4055
H -3.5216 -2.7719 -0.7947
H -2.8125 -3.6168 1.9070
H -3.7827 -2.3704 1.5266
H -3.4103 -0.5293 -0.9099
H -3.3424 -0.0485 0.7811
H -3.3190 1.8034 -1.0105
H -2.1455 1.9768 0.2650
H 1.3589 3.3110 0.5415
H 3.1514 1.1637 -0.3836
H 3.7108 1.4867 -2.0150
H 2.9762 2.7831 -1.0706
H 2.2851 2.0798 -3.7916
H 0.5490 1.8129 -3.7740
H 1.2336 3.2152 -2.9376
H 1.8341 -0.7612 -1.3738
H 0.6110 -0.4721 -2.6155